**Vibrations of CS(=O)(=O)c1nc(/C=N/O)c(F)c(C(O)(F)F)n1, C7H6F3N3O4S, calculated (isolated molecules, harmonic)**

Harmonic vibrations (cm^-1): 10, 34, 49, 80, 91, 95, 105, 163, 201, 203, 217, 238, 266, 289, 312, 318, 333, 358, 375, 424, 445, 446, 479, 500, 531, 546, 548, 637, 676, 679, 705, 710, 763, 795, 820, 907, 954, 975, 978, 998, 1032, 1114, 1142, 1185, 1229, 1251, 1278, 1312, 1345, 1358, 1390, 1393, 1438, 1454, 1457, 1471, 1483, 1604, 1624, 1669, 3069, 3154, 3174, 3195, 3683, 3824
Zero-point energy: 4.066 eV
Entropy at 298.15 K (vibrations below 60 cm^-1 counted as 60): 557.3 J/(mol K)
Rotational constants (GHz): 0.409, 0.311, 0.189